Calculated enthalpies of isomers of C11H12O2 (isolated molecules, 298.15 K, machine-learned potential, ±1 kJ/mol)

| isomer | relative enthalpy (kJ/mol) |
| --- | --- |
| COc1ccc(/C(C)=C\C=O)cc1 | 0 |
| COc1ccc(/C(C)=C/C=O)cc1 | 1 |